Proton affinities (calculated, gas phase, 298.15 K, ±0.4 kcal/mol):

O=P(O)(O)CC(F)F:

| ion formed | atom | proton affinity (kcal/mol) |
| --- | --- | --- |
| OP(O)(=[OH+])CC(F)F | O | 201.1 |
| O=P(O)([OH2+])CC(F)F | O | 169.8 |

O=P(O)(O)CCCO:

| ion formed | atom | proton affinity (kcal/mol) |
| --- | --- | --- |
| OCCCP(O)(O)=[OH+] | O | 215.9 |

O=P(O)(O)CCCl:

| ion formed | atom | proton affinity (kcal/mol) |
| --- | --- | --- |
| OP(O)(=[OH+])CCCl | O | 206.5 |
| O=P(O)([OH2+])CCCl | O | 176.6 |

O=P(O)(O)CCO:

| ion formed | atom | proton affinity (kcal/mol) |
| --- | --- | --- |
| OCCP(O)(O)=[OH+] | O | 212.5 |

O=P(O)(O)CCl:

| ion formed | atom | proton affinity (kcal/mol) |
| --- | --- | --- |
| OP(O)(=[OH+])CCl | O | 199.7 |
| O=P(O)([OH2+])CCl | O | 167.5 |

O=P(O)(O)CO:

| ion formed | atom | proton affinity (kcal/mol) |
| --- | --- | --- |
| OCP(O)(O)=[OH+] | O | 203.4 |
| O=P(O)([OH2+])CO | O | 174.0 |

O=P(O)(O)CS:

| ion formed | atom | proton affinity (kcal/mol) |
| --- | --- | --- |
| OP(O)(=[OH+])CS | O | 203.7 |
| O=P(O)(O)C[SH2+] | S | 187.4 |
| O=P(O)([OH2+])CS | O | 171.9 |

O=P(O)(O)C[SiH3]:

| ion formed | atom | proton affinity (kcal/mol) |
| --- | --- | --- |
| OP(O)(=[OH+])C[SiH3] | O | 207.0 |
| O=P(O)([OH2+])C[SiH3] | O | 174.2 |